Conformers, computed (isolated molecules, atoms numbered as in the SMILES, hydrogens last, ±0.004 eV):

**C#Cc1ccc2cccc(CO)c2c1**

conformer	shape	ΔE (eV)
1	C9-C10-C11-O12 -116°; C10-C11-O12-H23 52°	0.000
2	C9-C10-C11-O12 -6°; C10-C11-O12-H23 -69°	0.034
3	C9-C10-C11-O12 0°; C10-C11-O12-H23 -179°	0.041

**C=Cc1cncc(Br)c1**

conformer	shape	ΔE (eV)
1	C1-C2-C3-C4 179°	0.000
2	C1-C2-C3-C4 1°	0.020

**CC#CCC(=O)OC(=O)CP(C)C**

conformer	shape	ΔE (eV)
1	C3-C4-C5-O6 -5°; C4-C5-O7-C8 160°; C5-O7-C8-O9 151°; O7-C8-C10-P11 -54°; C8-C10-P11-C12 -171°	0.000
2	C3-C4-C5-O6 -140°; C4-C5-O7-C8 43°; C5-O7-C8-O9 18°; O7-C8-C10-P11 -80°; C8-C10-P11-C12 80°	0.005
3	C3-C4-C5-O6 -133°; C4-C5-O7-C8 -163°; C5-O7-C8-O9 -149°; O7-C8-C10-P11 49°; C8-C10-P11-C12 60°	0.021
4	C3-C4-C5-O6 142°; C4-C5-O7-C8 -48°; C5-O7-C8-O9 -15°; O7-C8-C10-P11 -165°; C8-C10-P11-C12 -57°	0.022
5	C3-C4-C5-O6 19°; C4-C5-O7-C8 -37°; C5-O7-C8-O9 -8°; O7-C8-C10-P11 -95°; C8-C10-P11-C12 -53°	0.023